Calculated positions (Å) and forces (eV/Å, ±0.009), distorted molecules. Atoms in the order of the SMILES, hydrogens last

**C=C[C@@H](CC)O/C=C/[S@@](C)=O**

Energy above the relaxed shape: 0.489 eV

{"atoms": ["C", "C", "C", "C", "C", "O", "C", "C", "S", "C", "O", "H", "H", "H", "H", "H", "H", "H", "H", "H", "H", "H", "H", "H", "H"],
 "positions": [[2.054, -1.853, 0.967], [0.869, -1.939, 0.389], [0.299, -1.02, -0.638], [0.378, -1.626, -2.103], [-0.069, -0.651, -3.142], [-1.072, -0.658, -0.506], [-1.39, 0.151, 0.522], [-0.519, 0.751, 1.432], [-1.27, 1.788, 2.645], [-0.494, 3.302, 2.142], [-2.696, 1.932, 2.283], [2.351, -2.535, 1.718], [2.673, -0.98, 0.78], [0.181, -2.808, 0.586], [0.921, -0.036, -0.629], [-0.207, -2.517, -2.083], [1.412, -1.953, -2.231], [0.55, 0.263, -3.174], [-1.134, -0.356, -2.979], [0.049, -1.128, -4.112], [-2.446, 0.343, 0.586], [0.535, 0.608, 1.468], [-0.819, 3.519, 1.069], [-0.834, 4.084, 2.774], [0.562, 3.227, 2.166]],
 "forces": [[-0.085, 1.187, -0.216], [-2.199, -1.416, -0.119], [1.65, 1.732, -1.983], [0.933, 0.701, 2.241], [-0.574, 0.618, -0.477], [0.153, -0.343, 0.875], [1.844, 1.055, 1.555], [-2.263, -1.021, -1.874], [-0.008, -0.264, 0.199], [-0.876, 0.182, -2.344], [-0.212, -0.046, -0.002], [0.407, -0.673, 0.391], [0.104, -0.174, 0.017], [0.855, 0.788, 0.05], [-0.896, -1.398, -0.103], [-0.645, -0.659, -0.154], [0.011, 0.155, -0.163], [-0.249, -0.367, 0.225], [0.905, -0.242, -0.27], [-0.281, 0.109, -0.189], [-0.174, 0.081, 0.041], [0.512, -0.139, 0.078], [0.337, -0.335, 1.406], [-0.313, 0.629, 0.652], [1.065, -0.162, 0.163]]}

**C=Cc1ncccc1OC(C)=O**

Energy above the relaxed shape: 1.985 eV

{"atoms": ["C", "C", "C", "N", "C", "C", "C", "C", "O", "C", "C", "O", "H", "H", "H", "H", "H", "H", "H", "H", "H"],
 "positions": [[-0.278, -2.66, 1.711], [-0.378, -1.431, 1.338], [0.6, -0.847, 0.403], [1.593, -1.682, 0.05], [2.578, -1.187, -0.797], [2.646, 0.112, -1.346], [1.43, 0.861, -1.002], [0.509, 0.444, -0.127], [-0.589, 1.243, 0.339], [-1.558, 1.35, -0.491], [-2.639, 2.224, 0.012], [-1.658, 0.801, -1.655], [0.352, -3.294, 1.367], [-1.115, -2.955, 2.524], [-1.198, -0.805, 1.588], [3.405, -1.805, -1.021], [3.362, 0.375, -2.066], [1.394, 1.974, -1.36], [-2.996, 1.925, 0.945], [-3.515, 2.311, -0.655], [-2.182, 3.233, 0.292]],
 "forces": [[-6.806, 1.003, 5.41], [0.55, 2.749, -1.796], [0.369, -1.155, -0.277], [1.606, 1.559, -1.318], [-0.902, 1.026, 0.57], [-4.721, -1.456, 2.451], [3.391, 3.769, -2.333], [-1.114, -1.115, 1.354], [3.163, -0.774, 0.575], [-3.388, -1.481, -6.278], [0.223, 2.375, -0.405], [1.042, 1.784, 4.524], [4.21, -4.051, -1.86], [2.155, 0.102, -2.095], [-0.433, 0.377, 0.632], [0.431, -1.097, 0.026], [0.74, 0.631, -0.563], [-0.237, -2.238, 0.515], [-0.524, -0.985, 1.605], [0.904, 0.025, 0.095], [-0.658, -1.052, -0.83]]}

**C=C[C@@H]1C=C1c1ccc([N+](=O)[O-])cc1**

Energy above the relaxed shape: 0.987 eV

{"atoms": ["C", "C", "C", "C", "C", "C", "C", "C", "C", "N", "O", "O", "C", "C", "H", "H", "H", "H", "H", "H", "H", "H", "H"],
 "positions": [[1.585, -3.824, -1.166], [1.768, -2.505, -1.109], [0.959, -1.524, -1.866], [1.551, -0.197, -2.282], [0.703, -0.151, -1.3], [-0.03, 0.561, -0.281], [-0.869, -0.146, 0.583], [-1.583, 0.519, 1.57], [-1.438, 1.894, 1.674], [-2.192, 2.606, 2.714], [-2.027, 3.814, 2.806], [-2.849, 2.027, 3.339], [-0.609, 2.624, 0.833], [0.095, 1.948, -0.148], [2.203, -4.503, -0.597], [0.813, -4.255, -1.79], [2.549, -2.091, -0.48], [0.197, -1.969, -2.503], [2.24, 0.287, -2.948], [-0.954, -1.218, 0.476], [-2.239, -0.002, 2.249], [-0.532, 3.692, 0.959], [0.747, 2.49, -0.818]],
 "forces": [[0.008, -0.018, 0.007], [0.005, 0.039, -0.015], [0.005, -0.009, 0.015], [0.012, -0.003, -0.011], [-0.009, -0.001, 0.022], [0.013, -0.006, -0.014], [-0.002, -0.035, 0.005], [-0.021, 0.148, 0.048], [0.633, 0.156, -0.699], [8.589, 7.258, -8.237], [0.64, 1.463, -0.4], [-9.868, -8.842, 9.354], [0.014, -0.09, -0.04], [0.014, 0.016, -0.015], [-0.007, -0.003, 0.0], [-0.004, -0.004, -0.005], [-0.004, -0.004, 0.007], [-0.014, -0.004, -0.011], [0.004, 0.003, -0.005], [0.001, -0.012, -0.006], [0.0, -0.041, -0.008], [-0.017, -0.013, 0.018], [0.01, -0.003, -0.012]]}

**NC(=O)[C@@H]1NC(=O)[C@H]1Oc1ccccc1**

Energy above the relaxed shape: 4.892 eV

{"atoms": ["N", "C", "O", "C", "N", "C", "O", "C", "O", "C", "C", "C", "C", "C", "C", "H", "H", "H", "H", "H", "H", "H", "H", "H", "H"],
 "positions": [[1.006, 2.491, 2.33], [0.1, 1.837, 1.709], [-0.709, 2.487, 0.945], [0.013, 0.514, 1.869], [0.851, -0.131, 2.94], [1.616, -1.102, 2.216], [2.352, -1.805, 2.51], [0.815, -0.444, 0.965], [0.2, -1.341, 0.186], [-0.198, -1.083, -1.116], [-0.57, 0.338, -1.489], [-1.085, 0.474, -2.789], [-1.489, -0.587, -3.552], [-1.126, -1.769, -3.231], [-0.373, -2.163, -1.957], [1.591, 1.999, 3.023], [1.127, 3.508, 2.249], [-1.08, 0.18, 2.049], [0.701, -0.328, 3.847], [1.509, 0.248, 0.275], [-0.465, 0.997, -0.773], [-1.464, 1.536, -3.017], [-1.666, -0.415, -4.611], [-1.185, -2.744, -3.886], [-0.17, -3.131, -1.515]],
 "forces": [[4.017, 1.903, 3.076], [-3.659, 7.866, -4.14], [1.536, -2.096, 1.358], [-1.926, -9.882, 3.245], [1.799, 0.448, -1.72], [-14.163, 14.344, -5.311], [11.72, -11.735, 4.237], [3.256, 1.851, -3.747], [-0.956, -1.822, -1.023], [-0.786, 2.552, -0.098], [0.143, -7.266, -4.14], [-0.99, 4.3, 3.238], [0.178, 3.435, -3.343], [3.596, -10.082, 2.747], [-2.083, 2.937, -1.099], [-0.496, 0.486, -0.784], [-0.471, -1.078, -0.189], [1.642, 0.586, -0.869], [-1.245, 0.09, 4.013], [-0.932, -1.321, 1.356], [0.383, 3.847, 2.948], [0.851, -1.698, -0.055], [-0.907, 0.124, 0.28], [-0.414, 2.391, 0.817], [-0.094, -0.185, -0.797]]}

**C=C[C@@H](CC)N/C=C\C(=O)OC**

Energy above the relaxed shape: 0.643 eV

{"atoms": ["C", "C", "C", "C", "C", "N", "C", "C", "C", "O", "O", "C", "H", "H", "H", "H", "H", "H", "H", "H", "H", "H", "H", "H", "H", "H", "H"],
 "positions": [[-2.423, 0.173, -1.58], [-1.902, 1.471, -1.538], [-0.506, 1.63, -0.841], [-0.641, 2.677, 0.267], [0.702, 3.128, 0.82], [0.106, 0.433, -0.318], [0.956, -0.328, -1.028], [1.392, -1.573, -0.688], [0.898, -2.236, 0.492], [0.081, -1.775, 1.279], [1.432, -3.462, 0.66], [0.962, -4.161, 1.813], [-3.392, 0.061, -2.045], [-1.947, -0.718, -1.193], [-2.345, 2.241, -1.888], [0.174, 2.031, -1.601], [-1.259, 2.252, 1.062], [-1.191, 3.531, -0.131], [0.57, 3.867, 1.608], [1.256, 2.286, 1.232], [1.311, 3.578, 0.036], [-0.289, -0.014, 0.502], [1.323, 0.127, -1.94], [2.109, -2.079, -1.311], [1.508, -5.099, 1.826], [1.16, -3.59, 2.715], [-0.107, -4.343, 1.738]],
 "forces": [[0.142, 3.253, -0.488], [3.848, -9.402, 3.488], [-0.848, 0.911, -0.584], [0.128, -0.037, 0.02], [-0.023, 0.019, 0.068], [-0.489, 0.117, -0.19], [0.043, -0.112, -0.049], [-0.021, 0.094, -0.04], [0.002, -0.028, 0.038], [-0.006, 0.001, 0.0], [-0.005, -0.004, 0.013], [0.018, -0.024, -0.032], [-0.081, -0.225, 0.001], [0.197, 0.285, 0.048], [-2.995, 5.109, -2.35], [0.085, -0.021, 0.067], [-0.001, 0.007, -0.005], [0.011, -0.006, 0.005], [0.015, 0.003, 0.006], [0.0, 0.005, -0.003], [0.01, 0.007, -0.016], [-0.013, 0.004, -0.009], [-0.009, 0.008, -0.003], [0.005, 0.001, -0.002], [-0.012, 0.016, -0.003], [0.009, 0.016, 0.017], [-0.013, 0.0, 0.003]]}

**C=CCC(=S)CC(=O)O**

Energy above the relaxed shape: 1.022 eV

{"atoms": ["C", "C", "C", "C", "S", "C", "C", "O", "O", "H", "H", "H", "H", "H", "H", "H", "H"],
 "positions": [[-2.345, 0.528, -0.977], [-1.819, -0.612, -0.521], [-0.399, -1.098, -0.814], [0.376, -1.171, 0.576], [0.612, -2.506, 1.279], [0.706, 0.213, 1.082], [1.833, 0.818, 0.385], [2.389, 0.508, -0.643], [2.23, 2.017, 0.971], [-3.283, 0.819, -0.834], [-1.677, 1.225, -1.515], [-2.325, -1.314, -0.046], [0.106, -0.444, -1.461], [-0.308, -2.093, -1.22], [-0.202, 0.907, 1.004], [1.027, 0.09, 2.104], [2.964, 2.382, 0.485]],
 "forces": [[4.677, -0.704, -0.718], [2.788, 1.921, -2.826], [-0.011, -0.018, 2.344], [-1.868, 3.979, -3.951], [0.876, -3.471, 2.237], [-1.265, -0.432, 0.76], [2.213, 2.936, -1.744], [-0.6, -0.9, 0.494], [-1.324, -1.176, 0.951], [-3.749, 0.992, 0.715], [-0.523, -0.426, 0.211], [-2.754, -2.748, 2.286], [0.728, 1.07, -0.806], [-0.583, -0.33, -0.195], [1.267, -0.934, 0.203], [-0.21, 0.38, 0.591], [0.341, -0.136, -0.551]]}

**CC(=O)C[C@@H](Br)CC(N)=O**

Energy above the relaxed shape: 11.942 eV

{"atoms": ["C", "C", "O", "C", "C", "Br", "C", "C", "N", "O", "H", "H", "H", "H", "H", "H", "H", "H", "H", "H"],
 "positions": [[-1.138, -0.414, 2.602], [-0.789, -0.725, 1.203], [-0.348, -1.412, 0.694], [-0.48, 0.82, 0.362], [0.743, 1.241, -0.063], [1.735, 1.76, 1.477], [1.601, 0.323, -0.968], [0.739, -0.091, -2.279], [-0.009, -1.282, -2.104], [0.671, 0.665, -3.219], [-2.305, -0.108, 2.73], [-1.173, -1.615, 3.096], [-0.549, 0.326, 3.057], [-1.281, 0.563, -0.46], [-1.032, 1.56, 0.963], [0.679, 2.173, -0.648], [2.406, 0.502, -1.206], [1.521, -0.686, -0.561], [-0.249, -1.734, -1.543], [-0.669, -1.526, -2.948]],
 "forces": [[-5.53, -5.237, 1.861], [-15.17, 36.044, 20.489], [18.419, -35.014, -21.944], [-9.324, -2.036, 1.292], [4.849, 1.887, -3.592], [1.092, 0.282, 1.053], [-16.916, -6.5, 3.163], [-0.367, 0.677, 2.583], [6.051, 15.643, -24.418], [-0.173, -0.972, -0.367], [2.776, -0.469, -0.556], [0.502, 3.597, -0.575], [1.058, 0.532, 0.442], [1.745, 0.799, 0.713], [0.481, 0.24, -0.314], [-0.113, -0.055, 0.365], [14.358, 4.091, -3.9], [1.044, 0.178, 0.913], [-6.86, -14.844, 20.972], [2.082, 1.162, 1.818]]}

**CS(=O)(=O)C/N=C\CCO**

Energy above the relaxed shape: 1.759 eV

{"atoms": ["C", "S", "O", "O", "C", "N", "C", "C", "C", "O", "H", "H", "H", "H", "H", "H", "H", "H", "H", "H", "H"],
 "positions": [[-0.594, 2.165, -2.033], [-0.868, 0.373, -1.52], [-2.161, -0.126, -2.19], [0.37, -0.23, -1.688], [-1.183, 0.523, 0.198], [-0.063, 1.137, 0.842], [0.738, 0.449, 1.559], [0.592, -0.95, 2.018], [1.035, -1.912, 0.741], [2.146, -1.517, 0.096], [-0.38, 2.106, -3.102], [0.121, 2.565, -1.451], [-1.598, 2.621, -1.87], [-1.993, 1.05, 0.334], [-1.419, -0.621, 0.474], [1.542, 0.938, 2.04], [-0.376, -1.244, 2.312], [1.26, -1.263, 2.761], [0.173, -2.045, 0.083], [1.163, -2.989, 1.224], [1.901, -0.999, -0.631]],
 "forces": [[-4.243, -2.795, -1.543], [-6.179, 3.0, -2.736], [4.225, 1.29, 2.181], [3.068, -2.364, -0.641], [3.414, -5.493, 0.641], [0.627, 0.252, -0.235], [-1.331, -0.298, 1.003], [0.935, -1.481, -3.583], [-2.344, -2.443, 3.117], [2.03, -0.642, 1.015], [0.108, 0.087, 0.269], [2.489, 1.25, 1.851], [0.862, -0.072, -0.199], [-4.339, 2.784, 0.588], [0.419, 2.296, -0.374], [0.895, 0.972, -0.075], [-1.299, -0.155, 0.188], [1.054, 0.282, 1.258], [0.081, 0.261, -0.107], [0.129, 2.123, -0.967], [-0.6, 1.148, -1.653]]}